## Conformers (calculated, isolated molecules, atoms numbered as in the SMILES, hydrogens last, ±0.4 kJ/mol)

### CC/C=C/C=C\C=C\CC#N

{"conformer": "1", "shape": "C1-C2-C3-C4 118°; C3-C4-C5-C6 180°; C5-C6-C7-C8 -180°; C7-C8-C9-C10 0°", "relative_energy_kj_per_mol": 0.0}
{"conformer": "2", "shape": "C1-C2-C3-C4 -118°; C3-C4-C5-C6 -180°; C5-C6-C7-C8 180°; C7-C8-C9-C10 123°", "relative_energy_kj_per_mol": 4.1}
{"conformer": "3", "shape": "C1-C2-C3-C4 119°; C3-C4-C5-C6 180°; C5-C6-C7-C8 180°; C7-C8-C9-C10 123°", "relative_energy_kj_per_mol": 4.1}
{"conformer": "4", "shape": "C1-C2-C3-C4 0°; C3-C4-C5-C6 -180°; C5-C6-C7-C8 180°; C7-C8-C9-C10 123°", "relative_energy_kj_per_mol": 4.3}
{"conformer": "5", "shape": "C1-C2-C3-C4 -116°; C3-C4-C5-C6 -42°; C5-C6-C7-C8 174°; C7-C8-C9-C10 3°", "relative_energy_kj_per_mol": 11.3}

### C=C[C@@H](C)Oc1cc(C#N)c(CO)c(Sc2[nH]nnc2[C@@H](N)O)c1

{"conformer": "1", "shape": "C1-C2-C3-C4 -111°; C2-C3-O5-C6 81°; C3-O5-C6-C7 171°; C8-C11-C12-O13 -92°; C11-C12-O13-H35 76°; hydrogen bond N17-H···O13 1.99 Å", "relative_energy_kj_per_mol": 0.0}
{"conformer": "2", "shape": "C1-C2-C3-C4 -110°; C2-C3-O5-C6 79°; C3-O5-C6-C7 175°; C8-C11-C12-O13 -123°; C11-C12-O13-H35 -96°; hydrogen bond N17-H···O13 2.09 Å", "relative_energy_kj_per_mol": 11.9}
{"conformer": "3", "shape": "C1-C2-C3-C4 114°; C2-C3-O5-C6 161°; C3-O5-C6-C7 -4°; C8-C11-C12-O13 95°; C11-C12-O13-H35 -162°; hydrogen bond N17-H···O13 1.95 Å", "relative_energy_kj_per_mol": 13.7}
{"conformer": "4", "shape": "C1-C2-C3-C4 111°; C2-C3-O5-C6 74°; C3-O5-C6-C7 1°; C8-C11-C12-O13 87°; C11-C12-O13-H35 -168°; hydrogen bond N17-H···O13 1.89 Å", "relative_energy_kj_per_mol": 16.1}
{"conformer": "5", "shape": "C1-C2-C3-C4 114°; C2-C3-O5-C6 159°; C3-O5-C6-C7 -179°; C8-C11-C12-O13 96°; C11-C12-O13-H35 -69°; hydrogen bond O23-H···O13 2.08 Å", "relative_energy_kj_per_mol": 23.9}

### C=C[C@@H](C)Oc1cc(C#N)c(CO)c(Sc2[nH]nnc2[C@H](N)O)c1

{"conformer": "1", "shape": "C1-C2-C3-C4 -110°; C2-C3-O5-C6 79°; C3-O5-C6-C7 -5°; C8-C11-C12-O13 95°; C11-C12-O13-H35 -160°; hydrogen bond N17-H···O13 1.95 Å; hydrogen bond O23-H···N19 2.13 Å", "relative_energy_kj_per_mol": 0.0}
{"conformer": "2", "shape": "C1-C2-C3-C4 116°; C2-C3-O5-C6 64°; C3-O5-C6-C7 -163°; C8-C11-C12-O13 55°; C11-C12-O13-H35 -85°; hydrogen bond O23-H···N19 2.10 Å", "relative_energy_kj_per_mol": 10.0}
{"conformer": "3", "shape": "C1-C2-C3-C4 -121°; C2-C3-O5-C6 161°; C3-O5-C6-C7 -5°; C8-C11-C12-O13 92°; C11-C12-O13-H35 -164°; hydrogen bond N17-H···O13 1.92 Å", "relative_energy_kj_per_mol": 20.3}
{"conformer": "4", "shape": "C1-C2-C3-C4 9°; C2-C3-O5-C6 159°; C3-O5-C6-C7 -4°; C8-C11-C12-O13 93°; C11-C12-O13-H35 137°; hydrogen bond O13-H···O23 1.90 Å", "relative_energy_kj_per_mol": 21.0}